## Calculated bond lengths and angles (gas phase, atoms numbered as in the SMILES, hydrogens last)

### C[Si](C)(C)/C=C\C=C\CCO

| bond | length (Å) |
| --- | --- |
| C1-Si2 | 1.870 |
| Si2-C3 | 1.870 |
| Si2-C4 | 1.867 |
| Si2-C5 | 1.872 |
| C5=C6 | 1.348 |
| C6-C7 | 1.454 |
| C7=C8 | 1.342 |
| C8-C9 | 1.495 |
| C9-C10 | 1.527 |
| C10-O11 | 1.415 |

| angle | value (degrees) |
| --- | --- |
| C1-Si2-C3 | 110.0 |
| C1-Si2-C4 | 109.1 |
| C1-Si2-C5 | 110.8 |
| C3-Si2-C4 | 109.1 |
| C3-Si2-C5 | 110.8 |
| C4-Si2-C5 | 106.9 |
| Si2-C5-C6 | 127.7 |
| C5-C6-C7 | 125.1 |
| C6-C7-C8 | 123.5 |
| C7-C8-C9 | 124.1 |
| C8-C9-C10 | 110.8 |
| C9-C10-O11 | 111.9 |

### C#C/C=C\OCC(=C)C(=O)O

| bond | length (Å) |
| --- | --- |
| C1#C2 | 1.208 |
| C2-C3 | 1.420 |
| C3=C4 | 1.340 |
| C4-O5 | 1.350 |
| O5-C6 | 1.416 |
| C6-C7 | 1.505 |
| C7=C8 | 1.334 |
| C7-C9 | 1.479 |
| C9=O10 | 1.208 |
| C9-O11 | 1.345 |

| angle | value (degrees) |
| --- | --- |
| C1-C2-C3 | 178.9 |
| C2-C3-C4 | 123.4 |
| C3-C4-O5 | 122.1 |
| C4-O5-C6 | 114.7 |
| O5-C6-C7 | 111.8 |
| C6-C7-C8 | 123.8 |
| C6-C7-C9 | 113.9 |
| C8-C7-C9 | 122.3 |
| C7-C9-O10 | 123.1 |
| C7-C9-O11 | 114.3 |
| O10-C9-O11 | 122.6 |

### CO[C@@](C)(C(N)=O)c1[nH]c(C#N)cc1C

| bond | length (Å) |
| --- | --- |
| C1-O2 | 1.421 |
| O2-C3 | 1.429 |
| C3-C4 | 1.521 |
| C3-C5 | 1.542 |
| C5-N6 | 1.348 |
| C5=O7 | 1.215 |
| C3-C8 | 1.509 |
| C8:N9 | 1.365 |
| N9:C10 | 1.369 |
| C10-C11 | 1.416 |
| C11#N12 | 1.160 |
| C10:C13 | 1.380 |
| C13:C14 | 1.415 |
| C14-C15 | 1.497 |
| C14:C8 | 1.386 |

| angle | value (degrees) |
| --- | --- |
| C1-O2-C3 | 114.7 |
| O2-C3-C4 | 112.3 |
| O2-C3-C5 | 107.1 |
| O2-C3-C8 | 108.7 |
| C4-C3-C5 | 108.0 |
| C4-C3-C8 | 112.9 |
| C5-C3-C8 | 107.5 |
| C3-C5-N6 | 115.6 |
| C3-C5-O7 | 120.0 |
| N6-C5-O7 | 124.3 |
| C3-C8-N9 | 118.2 |
| C3-C8-C14 | 133.3 |
| N9-C8-C14 | 108.3 |
| C8-N9-C10 | 109.7 |